**Computed reaction energies (isolated molecules, 298.15 K, ±0.6 kcal/mol)**

reaction: type | ΔH (kcal/mol) | Gibbs energy of reaction (kcal/mol) | log10 K
- CO + Cc1c[nH]nn1 ⇌ OCc1c[nH]nn1 + C: reverse of the exchange of groups with methane | -4.4 | -2.2 | 1.6
- CC(C)(C)C1CCC1O ⇌ CC(C)(C)C1C=CC1 + O: reverse of the addition of water to the C=C bond | 15.7 | 4.4 | -3.2
- C#CCCN + CCOC ⇌ C#CCC(N)COC + C: reverse of the exchange of groups with methane | -6.2 | -3.9 | 2.9
- CSCN=CC(Cl)C#N + Cl ⇌ CSCN=CCC#N + ClCl: reverse of the chlorination of a saturated carbon | 21.3 | 21.0 | -15.4